Calculated reaction enthalpies from bond strengths (isolated molecules, 298.15 K, bond dissociation enthalpies in kcal/mol, machine-learned potential, ±0.5 kcal/mol):

C#CCCCCBr + chloromethane (CCl) → C#CCCCC(C)Br + hydrogen chloride (Cl): ΔH -10.5 kcal/mol
  broken: C-H in C#CCCCCBr 98.6, C-Cl in chloromethane (CCl) 83.6
  formed: C-C in C#CCCCC(C)Br 89.7, H-Cl in hydrogen chloride (Cl) 103.0

C=C(C)C(Br)CC + chlorine (ClCl) → hydrogen chloride (Cl) + C=C(C)C(Br)CCCl: ΔH -28.6 kcal/mol
  broken: H-C in C=C(C)C(Br)CC 101.6, Cl-Cl in chlorine (ClCl) 57.8
  formed: H-Cl in hydrogen chloride (Cl) 103.0, C-Cl in C=C(C)C(Br)CCCl 85.0